# Reaction enthalpies from bond strengths (calculated, isolated molecules, 298.15 K, bond dissociation enthalpies in kJ/mol, machine-learned potential, ±2 kJ/mol)

Cc1cscc1N(C)C + CCl (chloromethane) -> CN(C)C (trimethylamine) + Cc1cscc1Cl; broken N-C in Cc1cscc1N(C)C 401, C-Cl in CCl (chloromethane) 350; formed N-C in CN(C)C (trimethylamine) 330, C-Cl in Cc1cscc1Cl 413; ΔH 751 - 743 = 8 kJ/mol

Oc1ccc(C(F)(F)F)o1 + CCl (chloromethane) -> C (methane) + Oc1cc(Cl)c(C(F)(F)F)o1; broken H-C in Oc1ccc(C(F)(F)F)o1 506, C-Cl in CCl (chloromethane) 350; formed H-C in C (methane) 438, C-Cl in Oc1cc(Cl)c(C(F)(F)F)o1 414; ΔH 856 - 852 = 4 kJ/mol